Calculated positions (bohr), displacements from the relaxed shape (bohr), forces (hartree/bohr, ±0.00018) and work on the way back, half of force times distance (hartree), distorted molecules. Atoms in the order of the SMILES, hydrogens last

C=C(C)[C@H]1C[C@H]1C(N)=O:

Positions:
C1 0.790 1.747 3.512
C2 -0.637 1.842 1.303
C3 -3.634 1.582 1.360
C4 0.567 1.806 -1.195
C5 3.057 0.517 -1.767
C6 0.834 -0.512 -2.726
C7 0.016 -3.198 -1.969
N8 0.288 -3.979 0.398
O9 -0.887 -4.451 -3.642
H10 -0.435 1.754 5.327
H11 2.817 1.857 3.406
H12 -4.254 1.533 3.304
H13 -4.135 -0.260 0.414
H14 -4.279 3.206 0.296
H15 0.080 3.320 -2.261
H16 4.069 -0.273 -0.134
H17 4.359 1.674 -2.963
H18 0.566 -0.313 -4.748
H19 -0.366 -5.636 0.816
H20 0.645 -2.537 1.879

Displacements:
C1 0.055 -0.012 0.026
C2 -0.017 0.147 -0.052
C3 -0.183 -0.017 0.011
C4 -0.014 0.041 -0.008
C5 -0.065 -0.163 -0.044
C6 0.018 0.062 0.128
C7 0.027 -0.041 0.119
N8 -0.162 -0.083 0.056
O9 0.099 0.120 -0.021
H10 -0.255 0.010 0.014
H11 0.042 -0.007 -0.038
H12 -0.040 -0.086 0.047
H13 -0.026 -0.160 0.032
H14 -0.058 -0.005 -0.021
H15 0.012 -0.107 0.005
H16 0.014 0.063 0.085
H17 -0.009 0.003 0.032
H18 0.087 -0.038 0.095
H19 0.002 -0.105 -0.036
H20 -0.066 0.052 0.182

Forces:
C1 -0.0699 0.0068 -0.0150
C2 -0.0014 -0.0259 0.0517
C3 0.0514 -0.0134 -0.0133
C4 0.0094 -0.0289 0.0311
C5 0.0799 0.0637 0.0335
C6 -0.0473 -0.0650 -0.0317
C7 -0.0046 0.0428 -0.0257
N8 0.0320 0.0751 0.0572
O9 -0.0082 -0.0251 -0.0131
H10 0.0350 -0.0013 -0.0276
H11 0.0023 0.0005 0.0080
H12 -0.0053 0.0045 0.0021
H13 0.0025 0.0223 0.0068
H14 -0.0130 -0.0014 0.0005
H15 -0.0095 0.0459 -0.0336
H16 -0.0091 -0.0019 -0.0103
H17 -0.0134 -0.0174 0.0075
H18 -0.0051 -0.0015 0.0036
H19 -0.0136 -0.0321 0.0118
H20 -0.0121 -0.0476 -0.0435

Work:
C1 0.0022
C2 0.0032
C3 0.0047
C4 0.0008
C5 0.0085
C6 0.0045
C7 0.0025
N8 0.0041
O9 0.0018
H10 0.0047
H11 0.0001
H12 0.0000
H13 0.0017
H14 -0.0004
H15 0.0026
H16 0.0006
H17 -0.0002
H18 0.0000
H19 -0.0015
H20 0.0048

Sum of the work: 0.0447 hartree. Energy above the relaxed shape: 0.0451 hartree

C=CCC[C@H](C#N)c1ccc(C)cc1:

Positions:
C1 -7.116 4.348 -1.585
C2 -5.110 4.806 -0.265
C3 -4.463 3.803 2.132
C4 -1.940 2.438 1.999
C5 -1.941 0.214 0.100
C6 -4.001 -1.771 0.649
N7 -5.493 -3.063 1.133
C8 0.586 -0.955 -0.388
C9 2.436 -0.076 -1.991
C10 4.751 -1.112 -2.284
C11 5.626 -2.988 -0.727
C12 8.050 -4.129 -0.871
C13 3.702 -4.156 0.957
C14 1.221 -3.123 1.164
H15 -8.350 2.789 -0.902
H16 -7.825 5.263 -3.246
H17 -4.050 6.350 -0.859
H18 -5.981 2.407 2.800
H19 -4.208 4.960 3.773
H20 -1.337 1.540 3.927
H21 -0.490 3.615 1.419
H22 -2.548 1.009 -1.861
H23 1.824 1.615 -3.064
H24 5.960 -0.271 -3.610
H25 8.141 -6.183 -0.266
H26 9.537 -3.015 0.144
H27 8.733 -4.305 -3.053
H28 4.326 -5.769 1.998
H29 0.030 -4.114 2.383

Displacements:
C1 0.104 0.039 -0.020
C2 0.089 -0.151 -0.059
C3 -0.033 0.106 -0.075
C4 -0.032 0.131 0.033
C5 0.028 0.062 0.087
C6 -0.077 -0.084 -0.057
N7 -0.013 0.036 -0.178
C8 -0.009 0.121 -0.121
C9 0.103 -0.035 -0.036
C10 0.010 -0.053 -0.102
C11 0.146 0.146 0.007
C12 -0.047 0.081 0.098
C13 -0.028 0.004 0.015
C14 -0.095 0.025 -0.015
H15 0.112 -0.014 0.051
H16 -0.142 -0.002 0.063
H17 -0.065 -0.119 0.018
H18 -0.083 0.032 0.000
H19 0.038 -0.151 0.075
H20 0.015 0.016 0.137
H21 -0.067 0.000 0.035
H22 -0.015 0.064 -0.053
H23 0.032 0.056 0.045
H24 -0.099 -0.028 -0.092
H25 -0.046 -0.070 -0.066
H26 0.076 0.037 0.093
H27 0.041 -0.024 -0.114
H28 0.074 0.017 -0.070
H29 0.049 -0.111 -0.090

Forces:
C1 -0.0586 -0.0467 -0.0039
C2 0.0000 0.0452 -0.0049
C3 -0.0039 -0.0718 0.0507
C4 -0.0108 -0.0703 0.0363
C5 -0.0353 0.0041 -0.0518
C6 0.2039 0.1817 -0.0554
N7 -0.1755 -0.1533 0.0552
C8 0.0085 -0.0538 0.0553
C9 -0.0597 0.0418 -0.0097
C10 0.0241 -0.0026 0.0119
C11 -0.0904 -0.0298 0.0350
C12 0.0786 -0.0382 -0.0493
C13 0.0076 0.0486 -0.0318
C14 0.0626 0.0120 -0.0410
H15 0.0057 0.0119 -0.0061
H16 0.0095 0.0065 -0.0065
H17 0.0269 0.0258 -0.0125
H18 0.0198 0.0146 -0.0114
H19 -0.0069 0.0263 -0.0008
H20 -0.0125 0.0209 -0.0308
H21 0.0298 0.0278 -0.0102
H22 0.0049 -0.0088 0.0326
H23 0.0116 -0.0120 0.0000
H24 0.0177 0.0081 -0.0175
H25 -0.0041 0.0276 0.0010
H26 -0.0105 -0.0121 -0.0083
H27 -0.0133 0.0098 0.0500
H28 -0.0028 -0.0075 0.0081
H29 -0.0271 -0.0057 0.0158

Work:
C1 0.0039
C2 0.0033
C3 0.0056
C4 0.0038
C5 0.0026
C6 0.0139
N7 0.0065
C8 0.0066
C9 0.0036
C10 0.0004
C11 0.0087
C12 0.0058
C13 0.0002
C14 0.0025
H15 -0.0001
H16 0.0009
H17 0.0025
H18 0.0006
H19 0.0021
H20 0.0020
H21 0.0012
H22 0.0012
H23 0.0002
H24 0.0002
H25 0.0009
H26 0.0010
H27 0.0032
H28 0.0005
H29 0.0011

Sum of the work: 0.0851 hartree. Energy above the relaxed shape: 0.0857 hartree